Isomers (computed, gas phase, 298.15 K):

C5H6F3NO2 (±0.9 kJ/mol)

isomer: enthalpy above the lowest of these (kJ/mol)
C[C@H]1C(=O)N[C@H]1OC(F)(F)F: 1.2
C[C@H]1C(=O)N[C@@H]1OC(F)(F)F: 0.0

C12H11N3O9 (±1.4 kJ/mol)

O=C(O)c1cc(NC(=O)[C@H]2CCO[C@@H]([N+](=O)[O-])O2)cc([N+](=O)[O-])c1: 13.3
O=C(O)c1cc(NC(=O)[C@H]2CCO[C@H]([N+](=O)[O-])O2)cc([N+](=O)[O-])c1: 0.0

C6H12N2O2 (±1.9 kJ/mol)

CN(C)C/C=C/C[N+](=O)[O-]: 431.2
CN(C)/C(C[C@H]1CO1)=N/O: 367.9
CN1CCC([N+](=O)[O-])CC1: 332.3
CC1([N+](=O)[O-])CCNCC1: 304.1
C/C=N/OC(=O)CN(C)C: 262.6
CC(=O)ON1CC[C@H](N)C1: 201.3
COC[C@](O)(C#N)CCN: 158.3
CO[C@H]1CCN(N)C(=O)C1: 152.9
CN(C)CN(C=O)CC=O: 141.6
C/N=C(\CN(C)C)C(=O)O: 124.7
COC(=O)N1CCC[C@H]1N: 21.5
C[C@H]1CNCN(C(=O)O)C1: 0.0

C12H13F3O2 (±3 kJ/mol)

COC(=O)CCCc1ccc(C(F)(F)F)cc1: 0.6
CCCC(=O)OCc1ccc(C(F)(F)F)cc1: 0.0

C13H18ClN3O (±3 kJ/mol)

O=C[C@]1(C[C@H]2CC[C@@H]2Cl)CCNc2[nH]cnc2C1: 106.4
CC(C)(C)/C=C/c1cnc(CCNC=O)nc1Cl: 0.0

C8H17NO2 (±2 kJ/mol)

CCC(=O)O[C@H](C)CN(C)C: 51.7
CC(C)C[C@H](C)OC(=O)CN: 0.0